Calculated tautomeric equilibria (isolated molecules, 298.15 K, from a machine-learned potential, ±2 kJ/mol):

| tautomer A | tautomer B | ΔH (A to B) (kJ/mol) | ΔG (A to B) (kJ/mol) | B at equilibrium (%) |
| --- | --- | --- | --- | --- |
| C=CCOC(=O)NC=C(N)O | C=CCOC(=O)NCC(N)=O | -86 | -88 | >99 |
| C=CCOC(=O)NCC(=N)O | C=CCOC(=O)NCC(N)=O | -48 | -51 | >99 |
| C=CCOC(O)=NC=C(N)O | C=CCOC(=O)NCC(N)=O | -154 | -153 | >99 |
| C=CCOC(O)=NCC(=N)O | C=CCOC(=O)NCC(N)=O | -124 | -123 | >99 |
| COC(O)=COC(=O)c1cccc([N+](=O)[O-])c1 | COC(=O)COC(=O)c1cccc([N+](=O)[O-])c1 | -115 | -113 | >99 |